**Conformers (computed, gas phase, atoms numbered as in the SMILES, hydrogens last, ±0.4 kJ/mol)**

O=[N+]([O-])CNc1cccc(Cl)c1:

conformer: shape, ΔE (kJ/mol)
1: O1-N2-C4-N5 153°; N2-C4-N5-C6 -66°; C4-N5-C6-C7 -10°, 0.0
2: O1-N2-C4-N5 27°; N2-C4-N5-C6 66°; C4-N5-C6-C7 -169°, 0.5

19
O=[N+]([O-])CNc1cccc(Cl)c1 conformer 1, 0.0 kJ/mol
O 2.224 -2.314 -1.776
N 1.419 -1.415 -1.951
O 1.658 -0.313 -2.409
C -0.044 -1.733 -1.596
N -0.798 -0.609 -1.241
C -0.507 0.104 -0.069
C 0.381 -0.371 0.895
C 0.593 0.362 2.058
C -0.054 1.568 2.280
C -0.929 2.029 1.303
Cl -1.757 3.530 1.547
C -1.164 1.319 0.140
H -0.437 -2.197 -2.496
H 0.027 -2.468 -0.802
H -1.074 -0.026 -2.013
H 0.923 -1.295 0.752
H 1.286 -0.014 2.798
H 0.113 2.143 3.177
H -1.859 1.700 -0.595

19
O=[N+]([O-])CNc1cccc(Cl)c1 conformer 2, 0.5 kJ/mol
O -2.102 1.992 -0.272
N -1.433 1.987 -1.288
O -1.856 1.977 -2.431
C 0.096 2.046 -1.131
N 0.561 1.513 0.078
C 0.429 0.145 0.353
C 0.685 -0.303 1.652
C 0.606 -1.652 1.953
C 0.279 -2.586 0.974
C 0.023 -2.126 -0.307
Cl -0.402 -3.256 -1.546
C 0.084 -0.776 -0.634
H 0.476 1.524 -2.003
H 0.328 3.104 -1.206
H 0.405 2.100 0.879
H 0.950 0.413 2.419
H 0.803 -1.985 2.961
H 0.217 -3.640 1.196
H -0.151 -0.477 -1.645

CNc1ccc(OCF)c(CN(C)C(=O)N(C=O)C2CCC2)c1O:

1: C1-N2-C3-C4 -20°; C5-C6-O7-C8 13°; C6-O7-C8-F9 -77°; C6-C10-C11-N12 80°; C10-C11-N12-C13 -117°; hydrogen bond O24-H···O15 1.74 Å, 0.0
2: C1-N2-C3-C4 -21°; C5-C6-O7-C8 24°; C6-O7-C8-F9 -82°; C6-C10-C11-N12 -90°; C10-C11-N12-C13 89°; hydrogen bond O24-H···O15 1.72 Å, 2.4
3: C1-N2-C3-C4 -20°; C5-C6-O7-C8 -16°; C6-O7-C8-F9 78°; C6-C10-C11-N12 -81°; C10-C11-N12-C13 117°; hydrogen bond O24-H···O15 1.74 Å, 2.9
4: C1-N2-C3-C4 21°; C5-C6-O7-C8 -21°; C6-O7-C8-F9 80°; C6-C10-C11-N12 83°; C10-C11-N12-C13 -107°; hydrogen bond O24-H···O15 1.72 Å, 8.7
5: C1-N2-C3-C4 22°; C5-C6-O7-C8 -15°; C6-O7-C8-F9 76°; C6-C10-C11-N12 -91°; C10-C11-N12-C13 -69°, 24.6

COC(=O)[C@@H]1CC[C@@H]1c1ccc(C)cc1:

1: C1-O2-C3-O4 5°; O2-C3-C5-C6 -170°; C7-C8-C9-C10 -29°, 0.0
2: C1-O2-C3-O4 5°; O2-C3-C5-C6 177°; C7-C8-C9-C10 156°, 4.3
3: C1-O2-C3-O4 -4°; O2-C3-C5-C6 37°; C7-C8-C9-C10 -156°, 5.7
4: C1-O2-C3-O4 -5°; O2-C3-C5-C6 35°; C7-C8-C9-C10 18°, 5.8
5: C1-O2-C3-O4 -5°; O2-C3-C5-C6 15°; C7-C8-C9-C10 173°, 7.6

COC(=O)[C@@H]1CC[C@H]1c1ccc(C)cc1:

1: C1-O2-C3-O4 1°; O2-C3-C5-C6 -139°; C7-C8-C9-C10 51°, 0.0
2: C1-O2-C3-O4 0°; O2-C3-C5-C6 -115°; C7-C8-C9-C10 -129°, 0.0
3: C1-O2-C3-O4 -1°; O2-C3-C5-C6 -77°; C7-C8-C9-C10 -9°, 0.6
4: C1-O2-C3-O4 -1°; O2-C3-C5-C6 -87°; C7-C8-C9-C10 0°, 0.7
5: C1-O2-C3-O4 1°; O2-C3-C5-C6 64°; C7-C8-C9-C10 -129°, 4.2